Tautomeric equilibria, calculated (gas phase, 298.15 K, ±0.3 to 0.8 kcal/mol)

tautomer A,tautomer B,ΔH (A to B) (kcal/mol),ΔG (A to B) (kcal/mol),B at equilibrium (%)
C=C(O)CC(=O)c1cccc(CN)c1,CC(=O)CC(=O)c1cccc(CN)c1,-10.8,-11.7,>99
CC(O)=CC(=O)c1cccc(CN)c1,CC(=O)CC(=O)c1cccc(CN)c1,3.3,2.5,1
CC(=O)C=C(O)c1cccc(CN)c1,CC(=O)CC(=O)c1cccc(CN)c1,2.9,2.6,1
C=C(O)C=C(O)c1cccc(CN)c1,CC(=O)CC(=O)c1cccc(CN)c1,-16.0,-16.7,>99
O=[N+]([O-])c1cccc(C(O)=Cc2ccccc2)c1,O=C(Cc1ccccc1)c1cccc([N+](=O)[O-])c1,-6.8,-6.7,>99
OC(O)=C1NC1O,O=C(O)C1NC1O,-40.8,-39.6,>99